Molecules relaxed and distorted, calculated positions (Å). Atoms in the order of the SMILES, hydrogens last

## C[Si](C)(C)C/C(O)=C\Cl

1.228 eV higher:
atom  x (Å)   y (Å)   z (Å)
C1    -0.078  1.563   1.397
Si2   0.234   0.753   -0.193
C3    1.909   0.187   -0.405
C4    -0.151  2.079   -1.619
C5    -0.985  -0.643  -0.527
C6    -0.910  -1.692  0.399
O7    -1.579  -1.439  1.639
C8    -0.136  -2.782  0.322
Cl9   0.721   -3.224  -1.086
H10   -1.117  1.983   1.435
H11   -0.102  0.847   2.280
H12   0.525   2.421   1.530
H13   2.130   -0.626  0.448
H14   2.589   0.964   -0.070
H15   2.178   -0.290  -1.217
H16   -1.179  2.505   -1.613
H17   0.589   2.944   -1.505
H18   0.198   1.631   -2.586
H19   -0.810  -0.961  -1.553
H20   -2.006  -0.272  -0.493
H21   -1.459  -2.187  2.210
H22   -0.148  -3.585  1.114

Relaxed:
atom  x (Å)   y (Å)   z (Å)
C1    -0.179  1.587   1.417
Si2   0.173   0.808   -0.241
C3    1.921   0.164   -0.292
C4    -0.098  2.054   -1.606
C5    -1.025  -0.629  -0.540
C6    -0.896  -1.720  0.454
O7    -1.577  -1.446  1.610
C8    -0.190  -2.848  0.321
Cl9   0.684   -3.227  -1.119
H10   -1.207  1.945   1.473
H11   -0.037  0.869   2.224
H12   0.485   2.434   1.593
H13   2.078   -0.606  0.466
H14   2.634   0.969   -0.104
H15   2.155   -0.277  -1.261
H16   -1.124  2.423   -1.609
H17   0.564   2.912   -1.481
H18   0.106   1.618   -2.585
H19   -0.845  -1.019  -1.542
H20   -2.047  -0.245  -0.502
H21   -1.451  -2.170  2.230
H22   -0.124  -3.598  1.094

## C=CC(=O)Cc1cccs1

Relaxed:
atom  x (Å)   y (Å)   z (Å)
C1    1.833   1.705   -0.495
C2    1.567   0.917   -1.539
C3    1.135   -0.495  -1.441
O4    0.882   -1.124  -2.449
C5    0.980   -1.140  -0.074
C6    -0.309  -0.705  0.563
C7    -1.547  -0.637  -0.014
C8    -2.549  -0.178  0.883
C9    -2.055  0.097   2.125
S10   -0.371  -0.203  2.205
H11   2.139   2.731   -0.638
H12   1.738   1.359   0.525
H13   1.648   1.285   -2.553
H14   1.824   -0.886  0.567
H15   0.984   -2.218  -0.231
H16   -1.726  -0.905  -1.045
H17   -3.588  -0.058  0.619
H18   -2.586  0.452   2.991

0.966 eV higher:
atom  x (Å)   y (Å)   z (Å)
C1    1.833   1.705   -0.495
C2    1.567   0.917   -1.539
C3    1.135   -0.495  -1.441
O4    0.882   -1.124  -2.449
C5    0.980   -0.925  -0.042
C6    -0.309  -0.705  0.563
C7    -1.547  -0.637  -0.014
C8    -2.549  -0.178  0.883
C9    -2.055  0.097   2.125
S10   -0.371  -0.203  2.205
H11   2.139   2.731   -0.638
H12   1.738   1.359   0.525
H13   1.648   1.285   -2.553
H14   1.824   -0.886  0.567
H15   0.984   -2.218  -0.231
H16   -1.726  -0.905  -1.045
H17   -3.588  -0.058  0.619
H18   -2.586  0.452   2.991